**Conformers (calculated, isolated molecules, atoms numbered as in the SMILES, hydrogens last, ±0.4 kJ/mol)**

CN(c1cncc(/C=C\Br)c1)C(F)(F)F

conformer: shape | ΔE (kJ/mol)
1: C1-N2-C3-C4 -145°; C6-C7-C8-C9 157°; C1-N2-C12-F13 175° | 0.0
2: C1-N2-C3-C4 -28°; C6-C7-C8-C9 -150°; C1-N2-C12-F13 -53° | 1.5
3: C1-N2-C3-C4 84°; C6-C7-C8-C9 -154°; C1-N2-C12-F13 -59° | 2.2
4: C1-N2-C3-C4 -31°; C6-C7-C8-C9 41°; C1-N2-C12-F13 -54° | 4.2
5: C1-N2-C3-C4 -31°; C6-C7-C8-C9 -40°; C1-N2-C12-F13 -53° | 4.4

CN(c1cncc(C=O)c1Cl)[C@H](C#N)C(F)(F)F

1: C1-N2-C3-C4 -26°; C6-C7-C8-O9 0°; C1-N2-C12-C13 54°; N2-C12-C15-F16 72° | 0.0
2: C1-N2-C3-C4 28°; C6-C7-C8-O9 176°; C1-N2-C12-C13 64°; N2-C12-C15-F16 -169° | 6.9
3: C1-N2-C3-C4 75°; C6-C7-C8-O9 -1°; C1-N2-C12-C13 -68°; N2-C12-C15-F16 -172° | 10.5
4: C1-N2-C3-C4 -113°; C6-C7-C8-O9 3°; C1-N2-C12-C13 -138°; N2-C12-C15-F16 -57° | 11.6